# Computed bond lengths and angles (gas phase, atoms numbered as in the SMILES, hydrogens last)

## CNC(=O)NCCl

bond: length (Å)
C1-N2: 1.452
N2-C3: 1.367
C3=O4: 1.214
C3-N5: 1.390
N5-C6: 1.400
C6-Cl7: 1.839

angle: value (degrees)
C1-N2-C3: 117.2
N2-C3-O4: 124.1
N2-C3-N5: 115.0
O4-C3-N5: 120.9
C3-N5-C6: 125.1
N5-C6-Cl7: 114.4

## CO[C@@H](O[C@@H]([C@@H](Cl)c1[nH]nnc1C=O)S(N)(=O)=O)B(O)O

bond: length (Å)
C1-O2: 1.432
O2-C3: 1.409
C3-O4: 1.438
O4-C5: 1.392
C5-C6: 1.539
C6-Cl7: 1.801
C6-C8: 1.488
C8:N9: 1.342
N9:N10: 1.343
N10:N11: 1.297
N11:C12: 1.365
C12-C13: 1.456
C13=O14: 1.218
C5-S15: 1.810
S15-N16: 1.606
S15=O17: 1.430
S15=O18: 1.423
C3-B19: 1.612
B19-O20: 1.340
B19-O21: 1.359
C12:C8: 1.383

angle: value (degrees)
C1-O2-C3: 113.2
O2-C3-O4: 108.7
O2-C3-B19: 114.6
O4-C3-B19: 110.4
C3-O4-C5: 117.1
O4-C5-C6: 113.5
O4-C5-S15: 107.3
C6-C5-S15: 112.0
C5-C6-Cl7: 108.1
C5-C6-C8: 113.9
Cl7-C6-C8: 108.3
C6-C8-N9: 123.6
C6-C8-C12: 133.0
N9-C8-C12: 103.2

## CO[C@@H](O[C@H]([C@H](Cl)c1[nH]nnc1C=O)S(N)(=O)=O)B(O)O

bond: length (Å)
C1-O2: 1.424
O2-C3: 1.383
C3-O4: 1.464
O4-C5: 1.394
C5-C6: 1.526
C6-Cl7: 1.797
C6-C8: 1.485
C8:N9: 1.342
N9:N10: 1.344
N10:N11: 1.298
N11:C12: 1.365
C12-C13: 1.462
C13=O14: 1.213
C5-S15: 1.816
S15-N16: 1.633
S15=O17: 1.429
S15=O18: 1.426
C3-B19: 1.597
B19-O20: 1.355
B19-O21: 1.351
C12:C8: 1.380

angle: value (degrees)
C1-O2-C3: 113.7
O2-C3-O4: 106.4
O2-C3-B19: 108.3
O4-C3-B19: 109.6
C3-O4-C5: 115.8
O4-C5-C6: 110.3
O4-C5-S15: 110.7
C6-C5-S15: 111.5
C5-C6-Cl7: 108.1
C5-C6-C8: 114.6
Cl7-C6-C8: 108.7
C6-C8-N9: 125.2
C6-C8-C12: 131.4
N9-C8-C12: 103.4